Computed proton affinities (isolated molecules, 298.15 K, machine-learned potential, ±2 kJ/mol)

CSc1cc(NC(C)=O)no1:

ion formed	atom	proton affinity (kJ/mol)
CSc1cc(NC(C)=O)[nH+]o1	N	921.8
CSc1cc(NC(C)=[OH+])no1	O	902.0
C[SH+]c1cc(NC(C)=O)no1	S	793.5

CSc1cc(O)no1:

ion formed	atom	proton affinity (kJ/mol)
C[SH+]c1cc(O)no1	S	777.9
CSc1cc([OH2+])no1	O	692.4

CSc1cc(OC(C)=O)on1:

ion formed	atom	proton affinity (kJ/mol)
CSc1cc(OC(C)=O)o[nH+]1	N	890.3
C[SH+]c1cc(OC(C)=O)on1	S	797.9
CSc1cc(OC(C)=[OH+])on1	O	795.6